Calculated deprotonation enthalpies (gas phase, 298.15 K, machine-learned potential, ±2 kJ/mol)

**NCc1c[nH]c2cc(O)ccc12**

ion formed,atom,deprotonation enthalpy (kJ/mol)
NCc1c[n-]c2cc(O)ccc12,N,1450
NCc1c[nH]c2cc([O-])ccc12,O,1456
[NH-]Cc1c[nH]c2cc(O)ccc12,N,1649

**COC(N)C(=O)NCN**

ion formed,atom,deprotonation enthalpy (kJ/mol)
COC(N)C(=O)[N-]CN,N,1475
COC([NH-])C(=O)NCN,N,1548
CO[C-](N)C(=O)NCN,C,1567
COC(N)C(=O)NC[NH-],N,1598

**Nc1ccc(C(O)C=CC(=O)C2CC2)cc1**

ion formed,atom,deprotonation enthalpy (kJ/mol)
[NH-]c1ccc(C(O)C=CC(=O)C2CC2)cc1,N,1491
Nc1ccc(C([O-])C=CC(=O)C2CC2)cc1,O,1499
Nc1ccc(C(O)C=CC(=O)[C-]2CC2)cc1,C,1519

**C#Cc1ccc(C=C)[nH]1**

ion formed,atom,deprotonation enthalpy (kJ/mol)
C#Cc1ccc(C=C)[n-]1,N,1446
[C-]#Cc1ccc(C=C)[nH]1,C,1538

**CC(=O)N1CCOC(Cl)C1**

ion formed,atom,deprotonation enthalpy (kJ/mol)
[CH2-]C(=O)N1CCOC(Cl)C1,C,1545

**CS(=O)(=O)C=CCOO**

ion formed,atom,deprotonation enthalpy (kJ/mol)
CS(=O)(=O)C=CCO[O-],O,1483
[CH2-]S(=O)(=O)C=CCOO,C,1499

**CSc1ccc(S(C)(=O)=O)nn1**

ion formed,atom,deprotonation enthalpy (kJ/mol)
[CH2-]S(=O)(=O)c1ccc(SC)nn1,C,1501